Calculated electron affinities of radicals (gas phase, 298.15 K, machine-learned potential, ±0.5 kcal/mol):

radical: anion; electron affinity (kcal/mol)
COC(=S)Cc1ccc([NH])cc1: COC(=S)Cc1ccc([NH-])cc1; 41.5